Bond strengths, computed (isolated molecules, 298.15 K, machine-learned potential, ±2 kJ/mol):

**NCC=Cc1cccc(O)c1**

bond	radicals formed	bond dissociation enthalpy (kJ/mol)
C-C	[CH]=CCN + Oc1c[c]ccc1	488.6
C-H	NCC=Cc1[c]ccc(O)c1 + [H]	476.5
C-H	NCC=Cc1cc[c]c(O)c1 + [H]	475.6
C-H	NCC=Cc1[c]c(O)ccc1 + [H]	472.4
C-H	NCC=Cc1c[c]cc(O)c1 + [H]	471.7
C-O	NCC=Cc1c[c]ccc1 + [OH]	466.7
C-H	NC[C]=Cc1cccc(O)c1 + [H]	452.8
C-H	NCC=[C]c1cccc(O)c1 + [H]	431.9
N-H	[NH]CC=Cc1cccc(O)c1 + [H]	420.1
C-C	[CH2]N + [CH]=Cc1cccc(O)c1	391.6
O-H	NCC=Cc1cccc([O])c1 + [H]	367.5
C-H	N[CH]C=Cc1cccc(O)c1 + [H]	306.9
C-N	[NH2] + [CH2]C=Cc1cccc(O)c1	278.4

**NCC=Cc1cccc([N+](=O)[O-])c1**

bond	radicals formed	bond dissociation enthalpy (kJ/mol)
C-C	[CH]=CCN + O=[N+]([O-])c1c[c]ccc1	492.7
C-H	NCC=Cc1cc[c]c([N+](=O)[O-])c1 + [H]	484.7
C-H	NCC=Cc1[c]c([N+](=O)[O-])ccc1 + [H]	479.8
C-H	NCC=Cc1c[c]cc([N+](=O)[O-])c1 + [H]	474.3
C-H	NCC=Cc1[c]ccc([N+](=O)[O-])c1 + [H]	472.2
C-H	NC[C]=Cc1cccc([N+](=O)[O-])c1 + [H]	452.3
C-H	NCC=[C]c1cccc([N+](=O)[O-])c1 + [H]	434.8
N-H	[NH]CC=Cc1cccc([N+](=O)[O-])c1 + [H]	418.4
C-C	[CH2]N + [CH]=Cc1cccc([N+](=O)[O-])c1	393.4
C-N	NCC=Cc1c[c]ccc1 + O=[N+][O-]	308.8
C-H	N[CH]C=Cc1cccc([N+](=O)[O-])c1 + [H]	304.2
C-N	[NH2] + [CH2]C=Cc1cccc([N+](=O)[O-])c1	279.8

**NCCC=Cc1cccc(Br)c1**

bond	radicals formed	bond dissociation enthalpy (kJ/mol)
C-C	[CH]=CCCN + Brc1c[c]ccc1	489.7
C-H	NCCC=Cc1cc[c]c(Br)c1 + [H]	478.6
C-H	NCCC=Cc1[c]c(Br)ccc1 + [H]	473.5
C-H	NCCC=Cc1c[c]cc(Br)c1 + [H]	471.7
C-H	NCCC=Cc1[c]ccc(Br)c1 + [H]	471.6
C-H	NCC[C]=Cc1cccc(Br)c1 + [H]	451.0
C-H	NCCC=[C]c1cccc(Br)c1 + [H]	436.6
C-C	[CH2]CN + [CH]=Cc1cccc(Br)c1	427.4
N-H	[NH]CCC=Cc1cccc(Br)c1 + [H]	419.1
C-H	N[CH]CC=Cc1cccc(Br)c1 + [H]	383.6
C-N	[NH2] + [CH2]CC=Cc1cccc(Br)c1	363.7
C-Br	NCCC=Cc1c[c]ccc1 + [Br]	343.7
C-H	NC[CH]C=Cc1cccc(Br)c1 + [H]	340.2
C-C	[CH2]N + [CH2]C=Cc1cccc(Br)c1	268.1

**NCCC=Cc1cccc(C(N)=O)c1**

bond	radicals formed	bond dissociation enthalpy (kJ/mol)
C-C	[CH]=CCCN + NC(=O)c1c[c]ccc1	494.9
C-H	NCCC=Cc1[c]ccc(C(N)=O)c1 + [H]	472.5
C-H	NCCC=Cc1c[c]cc(C(N)=O)c1 + [H]	471.1
C-H	NCCC=Cc1cc[c]c(C(N)=O)c1 + [H]	469.4
N-H	[NH]C(=O)c1cccc(C=CCCN)c1 + [H]	467.2
C-H	NCCC=Cc1[c]c(C(N)=O)ccc1 + [H]	452.9
C-H	NCC[C]=Cc1cccc(C(N)=O)c1 + [H]	449.7
C-H	NCCC=[C]c1cccc(C(N)=O)c1 + [H]	439.1
C-C	[CH2]CN + [CH]=Cc1cccc(C(N)=O)c1	431.3
C-C	NCCC=Cc1c[c]ccc1 + N[C]=O	425.3
N-H	[NH]CCC=Cc1cccc(C(N)=O)c1 + [H]	423.2
C-N	NCCC=Cc1cccc([C]=O)c1 + [NH2]	414.3
C-H	N[CH]CC=Cc1cccc(C(N)=O)c1 + [H]	388.5
C-N	[NH2] + [CH2]CC=Cc1cccc(C(N)=O)c1	367.8
C-H	NC[CH]C=Cc1cccc(C(N)=O)c1 + [H]	345.1
C-C	[CH2]N + [CH2]C=Cc1cccc(C(N)=O)c1	272.5

**NCCC=Cc1cccc(F)c1**

bond	radicals formed	bond dissociation enthalpy (kJ/mol)
C-F	NCCC=Cc1c[c]ccc1 + [F]	529.7
C-C	[CH]=CCCN + Fc1c[c]ccc1	490.1
C-H	NCCC=Cc1cc[c]c(F)c1 + [H]	483.3
C-H	NCCC=Cc1[c]c(F)ccc1 + [H]	479.7
C-H	NCCC=Cc1[c]ccc(F)c1 + [H]	473.2
C-H	NCCC=Cc1c[c]cc(F)c1 + [H]	472.7
C-H	NCC[C]=Cc1cccc(F)c1 + [H]	451.1
C-H	NCCC=[C]c1cccc(F)c1 + [H]	436.7
C-C	[CH2]CN + [CH]=Cc1cccc(F)c1	427.5
N-H	[NH]CCC=Cc1cccc(F)c1 + [H]	421.0
C-H	N[CH]CC=Cc1cccc(F)c1 + [H]	388.8
C-N	[NH2] + [CH2]CC=Cc1cccc(F)c1	363.4
C-H	NC[CH]C=Cc1cccc(F)c1 + [H]	345.3
C-C	[CH2]N + [CH2]C=Cc1cccc(F)c1	267.5

**NCCC=Cc1cccc(N)c1**

bond	radicals formed	bond dissociation enthalpy (kJ/mol)
C-C	[CH]=CCCN + Nc1c[c]ccc1	487.8
C-H	NCCC=Cc1cc[c]c(N)c1 + [H]	474.6
C-H	NCCC=Cc1[c]ccc(N)c1 + [H]	472.7
C-H	NCCC=Cc1[c]c(N)ccc1 + [H]	471.4
C-H	NCCC=Cc1c[c]cc(N)c1 + [H]	470.1
C-H	NCC[C]=Cc1cccc(N)c1 + [H]	451.3
C-H	NCCC=[C]c1cccc(N)c1 + [H]	435.4
C-N	NCCC=Cc1c[c]ccc1 + [NH2]	435.0
C-C	[CH2]CN + [CH]=Cc1cccc(N)c1	425.8
N-H	[NH]CCC=Cc1cccc(N)c1 + [H]	420.2
C-H	N[CH]CC=Cc1cccc(N)c1 + [H]	383.4
N-H	[NH]c1cccc(C=CCCN)c1 + [H]	380.0
C-N	[NH2] + [CH2]CC=Cc1cccc(N)c1	361.9
C-H	NC[CH]C=Cc1cccc(N)c1 + [H]	345.2
C-C	[CH2]N + [CH2]C=Cc1cccc(N)c1	267.3